Geometry (calculated, isolated molecules, Å, at the energy minimum)

29
C8H15BO4S
C -1.08 0.52 -1.96
H 3.07 -1.12 2.52
H -1.62 -1.58 -0.43
H 1.40 0.74 -2.16
B -0.21 1.62 -2.67
H -3.01 0.69 -0.94
O -0.83 2.66 -3.30
C -1.37 0.36 0.44
H 0.36 1.64 0.25
H -0.20 3.27 -3.70
C 2.26 -1.74 2.12
C -0.79 -0.91 -0.17
H 0.64 -2.47 0.01
H 1.95 -0.43 0.46
S 0.71 0.47 2.29
H -2.12 0.13 1.20
H -2.00 2.11 -0.72
C 0.21 -1.70 0.65
H -0.76 2.13 1.52
C -0.30 1.27 1.04
C -1.99 1.02 -0.80
H -0.32 -2.20 1.46
H 1.11 -1.76 3.68
C 1.35 -0.88 1.25
H 2.70 -2.52 1.49
O 1.57 -2.42 3.15
H -1.71 -0.00 -2.69
O -0.18 -0.44 -1.37
O 1.15 1.54 -2.64

Structure: OC[C@H]1C[C@@H]2O[C@H](B(O)O)C[C@@H]2CS1

19
C6H10BrNS
H -0.27 0.32 1.91
H -0.32 -2.65 0.75
C -0.30 -0.97 -0.66
C 0.63 0.03 -1.30
C -1.43 2.05 1.55
N -0.03 0.68 -2.43
H -0.74 -1.59 -1.44
H 0.99 0.73 -0.53
C 1.54 -1.71 0.89
H 2.21 -0.93 0.56
H -2.18 2.57 0.96
H 0.60 1.34 -2.87
C 0.32 -1.85 0.38
Br -0.77 3.05 3.00
H -0.83 1.20 -2.09
C -1.03 0.80 1.31
H 1.50 -0.51 -1.68
H 1.91 -2.39 1.65
S -1.79 -0.15 0.05

Structure: C=C[C@H](CN)S/C=C/Br

18
C8H8O2
C -0.08 0.40 -0.17
H -0.82 3.43 0.35
C -0.10 -0.39 2.34
C -0.10 -0.84 3.73
C -0.09 -0.02 1.19
H 0.63 -1.18 -4.46
H -0.90 -1.56 3.90
C -0.39 1.83 -0.47
O -0.63 2.53 0.65
C 0.58 -1.31 -3.39
H 0.84 -1.32 3.98
O -0.45 2.33 -1.56
H 0.78 -2.30 -3.00
H -0.25 0.00 4.40
H 0.08 0.69 -2.97
C 0.21 -0.50 -1.15
H 0.42 -1.51 -0.81
C 0.28 -0.29 -2.58

Structure: C=C/C=C(/C#CC)C(=O)O

23
C7H12N2O2
H 2.86 -1.48 0.43
H -1.45 0.90 -1.47
O 1.01 -1.88 -0.42
H 0.19 1.00 2.52
H -1.20 -2.51 0.26
H -1.72 -1.05 1.10
O -2.16 0.43 -1.02
H 2.51 -0.60 -1.06
C 0.24 2.49 -0.50
H -2.87 -1.45 -1.09
C 0.43 2.41 0.94
H 1.49 2.56 1.16
H -1.08 0.92 1.29
C -0.01 1.03 1.45
H 2.82 -2.36 -1.13
H -1.33 -1.25 -1.92
C 2.39 -1.55 -0.55
H -0.14 3.20 1.42
N 0.06 2.50 -1.65
N 0.80 0.03 0.79
C 0.25 -0.99 0.26
C -1.18 -1.42 0.23
C -1.91 -0.96 -1.04

Structure: CO/C(CCO)=N/CCC#N